# Computed electron affinities of radicals (isolated molecules, 298.15 K, ±0.5 kcal/mol)

| radical | anion | electron affinity (kcal/mol) |
| --- | --- | --- |
| C#CCC1CC1C[NH] | C#CCC1CC1C[NH-] | 20.6 |
| CC(=O)[CH]CC(=NO)[Si](C)(C)C | CC(=O)[CH-]CC(=NO)[Si](C)(C)C | 48.3 |
| N#C[CH]C(=O)OCc1ccccc1 | N#C[CH-]C(=O)OCc1ccccc1 | 67.1 |
| [C]#CCC1CC1CN | [C-]#CCC1CC1CN | 71.2 |